# Reaction energies (computed, gas phase, 298.15 K, from a machine-learned potential, ±0.6 kcal/mol)

reaction                                                                  ΔH (kcal/mol)  ΔG (kcal/mol)  log10 K
C#CN1CCCC1=O + hydrogen, [H][H] → C=CN1CCCC1=O                            -51.6          -42.3          31.0
C#CN1CCCC1=O + chlorine, ClCl → C#CN1CC(Cl)CC1=O + hydrogen chloride, Cl  -28.5          -28.0          20.5